# Enthalpies of homolysis of CC(C)c1cccc(C(=O)CC2CC2)c1, calculated (isolated molecules, 298.15 K, ±0.03 eV)

bond	radicals formed	enthalpy of homolysis (eV)
C-H	CC(C)c1c[c]cc(C(=O)CC2CC2)c1 + hydrogen atom, [H]	4.884
C-H	CC(C)c1[c]ccc(C(=O)CC2CC2)c1 + hydrogen atom, [H]	4.863
C-H	CC(C)c1cc[c]c(C(=O)CC2CC2)c1 + hydrogen atom, [H]	4.851
C-H	CC(C)c1[c]c(C(=O)CC2CC2)ccc1 + hydrogen atom, [H]	4.814
C-H	CC(C)c1cccc(C(=O)CC2[CH]C2)c1 + hydrogen atom, [H]	4.714
C-H	CC(C)c1cccc(C(=O)C[C]2CC2)c1 + hydrogen atom, [H]	4.615
C-H	[CH2]C(C)c1cccc(C(=O)CC2CC2)c1 + hydrogen atom, [H]	4.407
C-C	isopropyl radical, C[CH]C + O=C(CC1CC1)c1c[c]ccc1	4.380
C-C	CC(C)c1c[c]ccc1 + O=[C]CC1CC1	4.240
C-C	[CH2]C(=O)c1cccc(C(C)C)c1 + [CH]1CC1	4.021
C-H	CC(C)c1cccc(C(=O)[CH]C2CC2)c1 + hydrogen atom, [H]	3.811
C-H	C[C](C)c1cccc(C(=O)CC2CC2)c1 + hydrogen atom, [H]	3.777
C-C	CC(C)c1cccc([C]=O)c1 + [CH2]C1CC1	3.509
C-C	methyl radical, [CH3] + C[CH]c1cccc(C(=O)CC2CC2)c1	3.329